# Geometry of NC[C@@H]1CN(C2CC2)CCO1, C8H16N2O (calculated, gas phase, Å, at the energy minimum)

Rotational constants (GHz): 2.412, 0.610, 0.515

27
C8H16N2O
H 3.8963 1.1171 0.7347
H -2.4529 -2.2722 -1.0659
H -0.8768 -2.1913 1.0941
C 1.1236 -1.4083 1.1028
H 1.4140 -2.0075 0.2327
H -2.6413 0.2573 0.6922
H -0.6732 -0.6936 2.0281
H -3.9747 -1.6195 -0.2906
C -0.3779 -1.2215 1.1073
H -2.1465 -0.1562 -2.3264
H 1.4556 -1.9103 2.0092
N -0.7755 -0.4761 -0.0789
C 2.1940 1.8889 -0.0354
H 3.9578 1.3097 -0.8728
H -3.6604 0.5403 -1.5742
H -0.3655 1.3309 -1.0221
H -0.3594 1.4321 0.7524
C -2.1952 -0.2992 -0.1327
H 1.9113 2.5011 -0.8931
H 1.7061 0.0127 -0.9801
C -3.0054 -1.4133 -0.7172
C -2.8180 -0.1275 -1.4820
C -0.0801 0.8042 -0.1103
N 3.6422 1.7464 -0.0161
O 1.7898 -0.1588 1.0671
C 1.4203 0.5849 -0.0857
H 1.8920 2.4297 0.8628